Electron affinities of radicals, calculated (isolated molecules, 298.15 K, machine-learned potential, ±2 kJ/mol)

radical: anion | electron affinity (kJ/mol)
[NH]C1CCCC(Cc2ccccc2)C1: [NH-]C1CCCC(Cc2ccccc2)C1 | 105.3
CC(C)(C)C1CO[C](C=O)C1: CC(C)(C)C1CO[C-](C=O)C1 | 114.6
CC(C)(C)C1CO[C](S(C)(=O)=O)C1: CC(C)(C)C1CO[C-](S(C)(=O)=O)C1 | 148.4
O=C(O)[CH]C1C=CNC=C1: O=C(O)[CH-]C1C=CNC=C1 | 170.1
CS[C](CN)C(=O)O: CS[C-](CN)C(=O)O | 181.6
CON1CCO[C](S(C)(=O)=O)C1: CON1CCO[C-](S(C)(=O)=O)C1 | 182.0
CC(CO)C[CH]C(N)=O: CC(CO)C[CH-]C(N)=O | 186.7
O=C(O)CC1C=C[N]C=C1: O=C(O)CC1C=C[N-]C=C1 | 188.1
CC(=O)[CH]CC=Cc1ccccc1: CC(=O)[CH-]CC=Cc1ccccc1 | 190.3
[CH2]C(=O)CCC=Cc1ccccc1: [CH2-]C(=O)CCC=Cc1ccccc1 | 192.9
O=C(CO)[C](O)Cl: O=C(CO)[C-](O)Cl | 196.6
O=C([CH]O)C(O)Cl: O=C([CH-]O)C(O)Cl | 220.9
[CH2]S(=O)(=O)C1CC(C(C)(C)C)CO1: [CH2-]S(=O)(=O)C1CC(C(C)(C)C)CO1 | 221.8
[CH2]S(=O)(=O)C1CN(OC)CCO1: [CH2-]S(=O)(=O)C1CN(OC)CCO1 | 233.6
NCCC([O])CCl: NCCC([O-])CCl | 244.4
CC(CO)CCC([NH])=O: CC(CO)CCC([NH-])=O | 319.7
[O]C(=O)CC1C=CNC=C1: O=C([O-])CC1C=CNC=C1 | 324.0
CSC(CN)C([O])=O: CSC(CN)C(=O)[O-] | 346.5